**Proton affinities (calculated, isolated molecules, 298.15 K, from a machine-learned potential, ±0.02 eV)**

CN(C)C(CO)C(=O)NCC=O:

ion formed: atom; proton affinity (eV)
C[NH+](C)C(CO)C(=O)NCC=O: N; 10.011
CN(C)C(CO)C(=[OH+])NCC=O: O; 9.676

CS(=O)(=O)C1CCC(CN)CC1:

CS(=O)(=[OH+])C1CCC(CN)CC1: O; 8.684

COC1C(=O)NC1c1ccc(C#N)cc1:

COC1C(=[OH+])NC1c1ccc(C#N)cc1: O; 8.815
COC1C(=O)NC1c1ccc(C#[NH+])cc1: N; 8.471
C[OH+]C1C(=O)NC1c1ccc(C#N)cc1: O; 8.136

CSC=C[N+](=O)[O-]:

C[SH+]C=C[N+](=O)[O-]: S; 7.965